Calculated positions (Å), relaxed molecules. Atoms in the order of the SMILES, hydrogens last

13
C4H4ClF3O
O 1.389 0.556 1.157
C 0.190 0.310 0.461
C 0.256 -1.080 -0.075
C -0.740 -1.959 -0.069
Cl -2.309 -1.637 0.564
C 0.037 1.321 -0.669
F -1.134 1.175 -1.288
F 1.001 1.218 -1.582
F 0.083 2.569 -0.176
H 1.347 1.436 1.539
H -0.689 0.432 1.098
H 1.205 -1.385 -0.496
H -0.636 -2.955 -0.467

Bonds of each atom but hydrogen, with their lengths:
O1: C2 1.408, H10 0.960
C2: O1 1.408, C3 1.491, C6 1.524, H11 1.092
C3: C2 1.491, C4 1.328, H12 1.082
C4: C3 1.328, Cl5 1.722, H13 1.078
Cl5: C4 1.722
C6: C2 1.524, F7 1.333, F8 1.332, F9 1.343
F7: C6 1.333
F8: C6 1.332
F9: C6 1.343

Double bond: C3=C4

SMILES: O[C@H](/C=C\Cl)C(F)(F)F

23
C6H10BNO5
O -0.948 -2.015 -1.421
C -0.594 -0.879 -1.198
N -0.641 0.145 -2.127
C -0.109 1.334 -1.675
O 0.022 2.334 -2.348
C 0.294 1.146 -0.235
B 1.759 1.702 0.035
O 2.484 1.105 1.016
O 2.258 2.749 -0.661
C 0.003 -0.329 0.084
C -0.887 -0.528 1.314
C -1.408 -1.951 1.496
O -0.409 -2.932 1.298
H -0.954 0.011 -3.075
H -0.371 1.798 0.343
H 3.343 1.519 1.131
H 1.650 3.031 -1.357
H 0.929 -0.883 0.250
H -1.742 0.153 1.262
H -0.292 -0.237 2.181
H -1.772 -2.067 2.516
H -2.249 -2.129 0.822
H -0.365 -3.074 0.348

Bonds of each atom but hydrogen, with their lengths:
O1: C2 1.211
C2: O1 1.211, N3 1.383, C10 1.517
N3: C2 1.383, C4 1.379, H14 1.007
C4: N3 1.379, O5 1.212, C6 1.507
O5: C4 1.212
C6: C4 1.507, B7 1.590, C10 1.537, H15 1.096
B7: C6 1.590, O8 1.358, O9 1.353
O8: B7 1.358, H16 0.960
O9: B7 1.353, H17 0.966
C10: C2 1.517, C6 1.537, C11 1.531, H18 1.092
C11: C10 1.531, C12 1.526, H19 1.094, H20 1.091
C12: C11 1.526, O13 1.414, H21 1.089, H22 1.092
O13: C12 1.414, H23 0.962

Double bonds: O1=C2, C4=O5

SMILES: O=C1NC(=O)[C@H](B(O)O)[C@H]1CCO

19
C8H7NO3
O 1.522 -0.030 3.826
N 1.583 -0.948 3.031
O 2.411 -1.846 3.020
C 0.588 -0.986 1.927
O -0.637 -0.410 2.217
C 0.221 0.284 1.295
C -0.203 0.348 -0.122
C 0.370 1.301 -0.959
C 0.008 1.363 -2.299
C -0.938 0.477 -2.804
C -1.519 -0.470 -1.967
C -1.153 -0.537 -0.628
H 0.625 -1.936 1.415
H 0.673 1.172 1.722
H 1.100 1.996 -0.563
H 0.456 2.104 -2.946
H -1.227 0.528 -3.844
H -2.262 -1.152 -2.353
H -1.614 -1.259 0.032

Bonds of each atom but hydrogen, with their lengths:
O1: N2 1.216
N2: O1 1.216, O3 1.222, C4 1.487
O3: N2 1.222
C4: N2 1.487, O5 1.384, C6 1.465, H13 1.080
O5: C4 1.384, C6 1.438
C6: C4 1.465, O5 1.438, C7 1.480, H14 1.084
C7: C6 1.480, C8 1.392, C12 1.393
C8: C7 1.392, C9 1.389, H15 1.083
C9: C8 1.389, C10 1.391, H16 1.081
C10: C9 1.391, C11 1.391, H17 1.081
C11: C10 1.391, C12 1.390, H18 1.080
C12: C7 1.393, C11 1.390, H19 1.081

Double bond: O1=N2
Aromatic bonds: C7:C8, C7:C12, C8:C9, C9:C10, C10:C11, C11:C12

SMILES: O=[N+]([O-])[C@H]1O[C@@H]1c1ccccc1

25
C7H15NO2
C 2.932 -0.981 0.093
C 1.605 -1.027 0.837
C 0.492 -0.294 0.110
C 0.706 1.205 0.016
C -0.382 1.945 -0.747
N -0.429 1.506 -2.139
O -0.714 -0.540 0.882
C -1.836 -0.842 0.217
C -2.975 -1.056 1.170
O -1.921 -0.927 -0.984
H 3.670 -1.608 0.590
H 3.336 0.029 0.046
H 2.819 -1.343 -0.930
H 1.712 -0.600 1.837
H 1.291 -2.063 0.966
H 0.350 -0.721 -0.882
H 0.785 1.603 1.031
H 1.653 1.381 -0.492
H -1.341 1.832 -0.224
H -0.143 3.008 -0.733
H -0.930 0.628 -2.200
H -0.945 2.172 -2.695
H -3.162 -0.136 1.720
H -2.712 -1.824 1.893
H -3.862 -1.344 0.616

Bonds of each atom but hydrogen, with their lengths:
C1: C2 1.522, H11 1.088, H12 1.089, H13 1.091
C2: C1 1.522, C3 1.518, H14 1.093, H15 1.090
C3: C2 1.518, C4 1.517, O7 1.453, H16 1.089
C4: C3 1.517, C5 1.521, H17 1.093, H18 1.089
C5: C4 1.521, N6 1.460, H19 1.098, H20 1.090
N6: C5 1.460, H21 1.013, H22 1.009
O7: C3 1.453, C8 1.339
C8: O7 1.339, C9 1.500, O10 1.207
C9: C8 1.500, H23 1.088, H24 1.087, H25 1.085
O10: C8 1.207

Double bond: C8=O10

SMILES: CC[C@H](CCN)OC(C)=O